Calculated reaction thermochemistry (gas phase, 298.15 K, from a machine-learned potential, ±0.03 eV)

reaction: type, ΔH (eV)
- OCc1cnc(S)nc1 + ClCl = OCc1cnc(S)nc1Cl + Cl: chlorination of the aromatic ring, -1.360
- OCc1cnc(S)nc1 + O[N+](=O)[O-] = O=[N+]([O-])c1nc(S)ncc1CO + O: nitration of the aromatic ring with nitric acid, -1.173
- OCc1cnc(S)nc1 + ClCl = OC(Cl)c1cnc(S)nc1 + Cl: chlorination of a saturated carbon, -1.398
- OCc1cnc(S)nc1 = O=Cc1cnc(S)nc1 + [H][H]: loss of hydrogen from the alcohol, 0.656